# Calculated geometry and vibrations (gas phase, Å, at the energy minimum)

## NC(=O)C(=O)S[C@@H]1C[C@H](Cl)c2nnncc2O1, C8H7ClN4O3S

Harmonic vibrations (cm^-1): 25, 41, 66, 75, 87, 105, 133, 160, 203, 229, 305, 321, 338, 346, 392, 402, 433, 460, 470, 520, 544, 569, 588, 624, 632, 658, 664, 722, 777, 785, 807, 847, 900, 920, 945, 972, 982, 1028, 1053, 1095, 1102, 1128, 1218, 1232, 1242, 1266, 1289, 1324, 1365, 1378, 1386, 1402, 1420, 1470, 1594, 1607, 1608, 1736, 1788, 3046, 3123, 3127, 3129, 3200, 3599, 3741
Zero-point energy: 423 kJ/mol
Entropy at 298.15 K (vibrations below 60 cm^-1 counted as 60): 524.5 J/(mol K)
Rotational constants (GHz): 0.686, 0.248, 0.216

24
NC(=O)C(=O)S[C@@H]1C[C@H](Cl)c2nnncc2O1 C8H7ClN4O3S
H -0.88 -1.53 3.22
O 2.05 0.24 -2.01
O 0.60 0.88 0.66
N -1.96 2.84 2.22
C 1.02 -0.35 -2.25
H -0.42 3.28 0.94
N 1.36 -0.09 -4.60
C -0.48 1.17 1.40
Cl -2.03 -2.16 1.30
H 1.13 -0.18 -5.57
C 0.52 -0.59 -3.68
O -0.52 -1.18 -3.88
C -1.21 0.26 2.15
C 0.57 -1.36 1.63
C 0.84 -0.50 0.40
H 2.18 0.40 -4.30
N -2.61 1.92 2.93
N -2.24 0.66 2.90
S -0.10 -1.04 -1.07
C -0.92 2.49 1.48
C -0.83 -1.18 2.20
H 0.77 -2.40 1.40
H 1.28 -1.04 2.39
H 1.89 -0.54 0.12

## NC(=O)C(=O)c1cc(C(F)F)cc([N+](=O)[O-])c1, C9H6F2N2O4

Harmonic vibrations (cm^-1): 8, 26, 41, 45, 90, 110, 134, 166, 180, 234, 284, 315, 329, 366, 372, 409, 427, 452, 504, 534, 561, 592, 602, 624, 659, 694, 722, 761, 773, 829, 862, 944, 965, 970, 975, 1017, 1054, 1100, 1102, 1113, 1144, 1203, 1275, 1299, 1347, 1381, 1382, 1399, 1415, 1480, 1500, 1600, 1603, 1635, 1672, 1730, 1773, 3106, 3228, 3234, 3235, 3598, 3740
Zero-point energy: 400 kJ/mol
Entropy at 298.15 K (vibrations below 60 cm^-1 counted as 60): 522.6 J/(mol K)
Rotational constants (GHz): 0.532, 0.332, 0.213

23
NC(=O)C(=O)c1cc(C(F)F)cc([N+](=O)[O-])c1 C9H6F2N2O4
C -1.66 0.48 -1.38
C 2.22 -1.11 1.84
O 1.65 1.15 2.29
O 1.93 -2.18 1.35
O -3.29 2.62 -1.19
N -2.42 2.57 -0.34
H 0.86 -1.60 -0.45
H -2.44 0.59 -2.11
C 1.41 0.18 1.60
C 0.34 0.22 0.56
C -0.79 -0.61 -1.40
F -2.19 -1.83 -2.85
N 3.26 -0.89 2.67
F -0.25 -1.18 -3.61
C 0.20 -0.74 -0.44
H 3.36 0.01 3.10
H 3.82 -1.67 2.95
H -0.42 2.08 1.35
H -0.46 -2.59 -2.22
C -0.52 1.32 0.59
O -2.24 3.40 0.54
C -1.50 1.42 -0.38
C -0.89 -1.63 -2.50